Enthalpies of homolysis of [O-][N+]#COC(F)(F)F, computed (gas phase, 298.15 K, machine-learned potential, ±0.5 kcal/mol)

{"bond": "C-O", "radicals_formed": "[C]#[N+][O-] + [O]C(F)(F)F", "enthalpy_of_homolysis_kcal_per_mol": 79.1}
{"bond": "C-O", "radicals_formed": "[O]C#[N+][O-] + F[C](F)F", "enthalpy_of_homolysis_kcal_per_mol": 44.7}
{"bond": "C-F", "radicals_formed": "[O-][N+]#CO[C](F)F + [F] (fluorine atom)", "enthalpy_of_homolysis_kcal_per_mol": 127.5}